# Reaction enthalpies from bond strengths (calculated, gas phase, 298.15 K, bond dissociation enthalpies in kJ/mol, ±2 kJ/mol)

COC(=O)CC(C)CC(C)=O + BrBr (bromine) -> COC(=O)CBr + CC(=O)CC(C)Br: ΔH -6.6 kJ/mol
  broken: C-C in COC(=O)CC(C)CC(C)=O 360.7, Br-Br in BrBr (bromine) 192.5
  formed: C-Br in COC(=O)CBr 262.8, C-Br in CC(=O)CC(C)Br 297.0